# Conformers (calculated, isolated molecules, atoms numbered as in the SMILES, hydrogens last, machine-learned potential, ±0.1 kcal/mol)

## C#Cc1nccc(C=O)n1

{"conformer": "1", "shape": "C6-C7-C8-O9 0°", "delta_e_kcal_per_mol": 0.00}
{"conformer": "2", "shape": "C6-C7-C8-O9 179°", "delta_e_kcal_per_mol": 4.46}

## C#Cc1nccc(OC(C)=O)n1

{"conformer": "1", "shape": "C6-C7-O8-C9 45°; C7-O8-C9-C10 -179°", "delta_e_kcal_per_mol": 0.00}
{"conformer": "2", "shape": "C6-C7-O8-C9 -157°; C7-O8-C9-C10 37°", "delta_e_kcal_per_mol": 2.28}

## C=Cc1ccnc(C)n1

{"conformer": "1", "shape": "C1-C2-C3-C4 -180°", "delta_e_kcal_per_mol": 0.00}
{"conformer": "2", "shape": "C1-C2-C3-C4 0°", "delta_e_kcal_per_mol": 0.70}

## C=Cc1ccnc(C=O)n1

{"conformer": "1", "shape": "C1-C2-C3-C4 180°; N6-C7-C8-O9 -1°", "delta_e_kcal_per_mol": 0.00}
{"conformer": "2", "shape": "C1-C2-C3-C4 12°; N6-C7-C8-O9 -180°", "delta_e_kcal_per_mol": 0.61}

## C=Cc1ccnc(Cc2ccccc2)n1

{"conformer": "1", "shape": "C1-C2-C3-C4 178°; N6-C7-C8-C9 -89°; C7-C8-C9-C10 91°", "delta_e_kcal_per_mol": 0.00}
{"conformer": "2", "shape": "C1-C2-C3-C4 -179°; N6-C7-C8-C9 92°; C7-C8-C9-C10 81°", "delta_e_kcal_per_mol": 0.02}
{"conformer": "3", "shape": "C1-C2-C3-C4 -178°; N6-C7-C8-C9 -89°; C7-C8-C9-C10 -75°", "delta_e_kcal_per_mol": 0.05}
{"conformer": "4", "shape": "C1-C2-C3-C4 -177°; N6-C7-C8-C9 93°; C7-C8-C9-C10 101°", "delta_e_kcal_per_mol": 0.05}
{"conformer": "5", "shape": "C1-C2-C3-C4 -7°; N6-C7-C8-C9 89°; C7-C8-C9-C10 87°", "delta_e_kcal_per_mol": 0.73}

## C=Cc1ccnc(S(C)(=O)=O)n1

{"conformer": "1", "shape": "C1-C2-C3-C4 179°; N6-C7-S8-C9 0°", "delta_e_kcal_per_mol": 0.00}
{"conformer": "2", "shape": "C1-C2-C3-C4 180°; N6-C7-S8-C9 179°", "delta_e_kcal_per_mol": 0.60}
{"conformer": "3", "shape": "C1-C2-C3-C4 0°; N6-C7-S8-C9 -1°", "delta_e_kcal_per_mol": 1.03}
{"conformer": "4", "shape": "C1-C2-C3-C4 -2°; N6-C7-S8-C9 178°", "delta_e_kcal_per_mol": 1.41}